Computed positions (Å) and forces (kcal/mol/Å, ±0.2), a distorted molecule. Atoms in the order of the SMILES, hydrogens last

C=C(C)c1ncccc1C1CCC1

Energy above the relaxed shape: 107.4 kcal/mol

Positions:
C1 -1.031 2.135 0.821
C2 0.011 2.095 -0.066
C3 0.908 3.206 -0.387
C4 0.022 0.993 -1.101
N5 0.048 1.337 -2.319
C6 0.124 0.369 -3.195
C7 0.093 -1.107 -2.871
C8 0.087 -1.457 -1.570
C9 0.021 -0.348 -0.678
C10 0.008 -0.732 0.990
C11 -1.228 -1.440 1.622
C12 -0.238 -2.165 2.424
C13 1.045 -1.896 1.466
H14 -1.641 1.301 0.991
H15 -1.182 3.006 1.456
H16 1.799 2.947 -0.265
H17 0.780 4.028 0.315
H18 0.895 3.569 -1.367
H19 0.213 0.567 -4.088
H20 0.052 -1.965 -3.554
H21 0.071 -2.425 -1.197
H22 0.463 0.105 1.570
H23 -1.792 -0.742 1.920
H24 -1.551 -2.026 0.876
H25 0.072 -1.688 3.456
H26 -0.462 -3.199 2.724
H27 1.964 -1.693 1.753
H28 0.959 -2.719 0.655

Forces:
C1 53.6 29.8 -14.3
C2 -66.7 -12.8 -15.0
C3 -135.1 63.6 26.0
C4 -2.2 -41.3 127.2
N5 15.6 21.8 -86.7
C6 -24.1 -139.5 173.7
C7 2.0 47.0 -35.8
C8 -11.9 83.6 35.3
C9 4.8 -32.9 87.1
C10 73.0 21.6 -66.7
C11 161.9 -24.0 -46.0
C12 74.8 -23.8 106.2
C13 -204.7 -56.7 -82.8
H14 -19.3 -20.9 -0.7
H15 2.2 -3.4 -1.7
H16 179.1 -58.6 26.1
H17 -7.6 4.6 -1.9
H18 -17.5 9.4 -36.2
H19 15.4 54.0 -206.4
H20 5.2 24.7 -12.4
H21 0.4 -37.4 9.4
H22 -30.8 -3.2 -11.4
H23 -113.8 101.0 67.1
H24 -44.5 -49.0 -55.8
H25 -24.0 -10.1 -43.0
H26 2.5 2.9 -9.0
H27 93.9 23.5 36.8
H28 17.8 26.2 31.0